Bonds broken and formed (computed, isolated molecules, 298.15 K, bond dissociation enthalpies in kcal/mol, ±0.6 kcal/mol)

CC(C)(CCl)c1ccc(C#N)cc1 + BrBr (bromine) -> ClCBr + CC(C)(Br)c1ccc(C#N)cc1: ΔH -2.2 kcal/mol
  broken: C-C in CC(C)(CCl)c1ccc(C#N)cc1 73.3, Br-Br in BrBr (bromine) 46.0
  formed: C-Br in ClCBr 64.6, C-Br in CC(C)(Br)c1ccc(C#N)cc1 56.9